Enthalpies of homolysis (calculated, gas phase, 298.15 K, ±0.03 eV):

**CN(C)CC(=O)c1cccc(Br)c1**

{"bond": "C-N", "radicals_formed": "[CH3] + C[N]CC(=O)c1cccc(Br)c1", "enthalpy_of_homolysis_ev": 3.435}
{"bond": "C-N", "radicals_formed": "C[N]C + [CH2]C(=O)c1cccc(Br)c1", "enthalpy_of_homolysis_ev": 3.168}
{"bond": "C-C", "radicals_formed": "[CH2]N(C)C + O=[C]c1cccc(Br)c1", "enthalpy_of_homolysis_ev": 3.269}
{"bond": "C-C", "radicals_formed": "CN(C)C[C]=O + Brc1c[c]ccc1", "enthalpy_of_homolysis_ev": 4.161}
{"bond": "C-Br", "radicals_formed": "CN(C)CC(=O)c1c[c]ccc1 + [Br]", "enthalpy_of_homolysis_ev": 3.550}
{"bond": "C-H", "radicals_formed": "[CH2]N(C)CC(=O)c1cccc(Br)c1 + [H]", "enthalpy_of_homolysis_ev": 4.032}
{"bond": "C-H", "radicals_formed": "CN(C)[CH]C(=O)c1cccc(Br)c1 + [H]", "enthalpy_of_homolysis_ev": 3.323}
{"bond": "C-H", "radicals_formed": "CN(C)CC(=O)c1[c]ccc(Br)c1 + [H]", "enthalpy_of_homolysis_ev": 4.873}
{"bond": "C-H", "radicals_formed": "CN(C)CC(=O)c1c[c]cc(Br)c1 + [H]", "enthalpy_of_homolysis_ev": 4.889}
{"bond": "C-H", "radicals_formed": "CN(C)CC(=O)c1cc[c]c(Br)c1 + [H]", "enthalpy_of_homolysis_ev": 4.943}
{"bond": "C-H", "radicals_formed": "CN(C)CC(=O)c1[c]c(Br)ccc1 + [H]", "enthalpy_of_homolysis_ev": 4.841}

**CN(C)CC(=O)c1cccc(C(=O)O)c1**

{"bond": "C-N", "radicals_formed": "[CH3] + C[N]CC(=O)c1cccc(C(=O)O)c1", "enthalpy_of_homolysis_ev": 3.460}
{"bond": "C-N", "radicals_formed": "C[N]C + [CH2]C(=O)c1cccc(C(=O)O)c1", "enthalpy_of_homolysis_ev": 3.168}
{"bond": "C-C", "radicals_formed": "[CH2]N(C)C + O=[C]c1cccc(C(=O)O)c1", "enthalpy_of_homolysis_ev": 3.278}
{"bond": "C-C", "radicals_formed": "CN(C)C[C]=O + O=C(O)c1c[c]ccc1", "enthalpy_of_homolysis_ev": 4.183}
{"bond": "C-C", "radicals_formed": "CN(C)CC(=O)c1c[c]ccc1 + O=[C]O", "enthalpy_of_homolysis_ev": 4.634}
{"bond": "C-O", "radicals_formed": "CN(C)CC(=O)c1cccc([C]=O)c1 + [OH]", "enthalpy_of_homolysis_ev": 4.756}
{"bond": "C-H", "radicals_formed": "[CH2]N(C)CC(=O)c1cccc(C(=O)O)c1 + [H]", "enthalpy_of_homolysis_ev": 4.035}
{"bond": "C-H", "radicals_formed": "CN(C)[CH]C(=O)c1cccc(C(=O)O)c1 + [H]", "enthalpy_of_homolysis_ev": 3.327}
{"bond": "C-H", "radicals_formed": "CN(C)CC(=O)c1[c]ccc(C(=O)O)c1 + [H]", "enthalpy_of_homolysis_ev": 4.862}
{"bond": "C-H", "radicals_formed": "CN(C)CC(=O)c1c[c]cc(C(=O)O)c1 + [H]", "enthalpy_of_homolysis_ev": 4.902}
{"bond": "C-H", "radicals_formed": "CN(C)CC(=O)c1cc[c]c(C(=O)O)c1 + [H]", "enthalpy_of_homolysis_ev": 4.938}
{"bond": "O-H", "radicals_formed": "CN(C)CC(=O)c1cccc(C([O])=O)c1 + [H]", "enthalpy_of_homolysis_ev": 4.754}
{"bond": "C-H", "radicals_formed": "CN(C)CC(=O)c1[c]c(C(=O)O)ccc1 + [H]", "enthalpy_of_homolysis_ev": 4.862}

**CN(C)CC(=O)c1cccc(C(C)(C)C)c1**

{"bond": "C-N", "radicals_formed": "[CH3] + C[N]CC(=O)c1cccc(C(C)(C)C)c1", "enthalpy_of_homolysis_ev": 3.418}
{"bond": "C-N", "radicals_formed": "C[N]C + [CH2]C(=O)c1cccc(C(C)(C)C)c1", "enthalpy_of_homolysis_ev": 3.176}
{"bond": "C-C", "radicals_formed": "[CH2]N(C)C + CC(C)(C)c1cccc([C]=O)c1", "enthalpy_of_homolysis_ev": 3.246}
{"bond": "C-C", "radicals_formed": "CN(C)C[C]=O + CC(C)(C)c1c[c]ccc1", "enthalpy_of_homolysis_ev": 4.183}
{"bond": "C-C", "radicals_formed": "CN(C)CC(=O)c1c[c]ccc1 + C[C](C)C", "enthalpy_of_homolysis_ev": 4.288}
{"bond": "C-C", "radicals_formed": "C[C](C)c1cccc(C(=O)CN(C)C)c1 + [CH3]", "enthalpy_of_homolysis_ev": 3.306}
{"bond": "C-H", "radicals_formed": "[CH2]N(C)CC(=O)c1cccc(C(C)(C)C)c1 + [H]", "enthalpy_of_homolysis_ev": 4.009}
{"bond": "C-H", "radicals_formed": "CN(C)[CH]C(=O)c1cccc(C(C)(C)C)c1 + [H]", "enthalpy_of_homolysis_ev": 3.361}
{"bond": "C-H", "radicals_formed": "CN(C)CC(=O)c1[c]ccc(C(C)(C)C)c1 + [H]", "enthalpy_of_homolysis_ev": 4.872}
{"bond": "C-H", "radicals_formed": "CN(C)CC(=O)c1c[c]cc(C(C)(C)C)c1 + [H]", "enthalpy_of_homolysis_ev": 4.869}
{"bond": "C-H", "radicals_formed": "CN(C)CC(=O)c1cc[c]c(C(C)(C)C)c1 + [H]", "enthalpy_of_homolysis_ev": 4.826}
{"bond": "C-H", "radicals_formed": "[CH2]C(C)(C)c1cccc(C(=O)CN(C)C)c1 + [H]", "enthalpy_of_homolysis_ev": 4.435}
{"bond": "C-H", "radicals_formed": "CN(C)CC(=O)c1[c]c(C(C)(C)C)ccc1 + [H]", "enthalpy_of_homolysis_ev": 4.761}

**CN(C)CC(=O)c1cccc(C(F)(F)F)c1**

{"bond": "C-N", "radicals_formed": "[CH3] + C[N]CC(=O)c1cccc(C(F)(F)F)c1", "enthalpy_of_homolysis_ev": 3.445}
{"bond": "C-N", "radicals_formed": "C[N]C + [CH2]C(=O)c1cccc(C(F)(F)F)c1", "enthalpy_of_homolysis_ev": 3.174}
{"bond": "C-C", "radicals_formed": "[CH2]N(C)C + O=[C]c1cccc(C(F)(F)F)c1", "enthalpy_of_homolysis_ev": 3.292}
{"bond": "C-C", "radicals_formed": "CN(C)C[C]=O + FC(F)(F)c1c[c]ccc1", "enthalpy_of_homolysis_ev": 4.186}
{"bond": "C-C", "radicals_formed": "CN(C)CC(=O)c1c[c]ccc1 + F[C](F)F", "enthalpy_of_homolysis_ev": 4.785}
{"bond": "C-F", "radicals_formed": "CN(C)CC(=O)c1cccc([C](F)F)c1 + [F]", "enthalpy_of_homolysis_ev": 5.178}
{"bond": "C-H", "radicals_formed": "[CH2]N(C)CC(=O)c1cccc(C(F)(F)F)c1 + [H]", "enthalpy_of_homolysis_ev": 4.045}
{"bond": "C-H", "radicals_formed": "CN(C)[CH]C(=O)c1cccc(C(F)(F)F)c1 + [H]", "enthalpy_of_homolysis_ev": 3.316}
{"bond": "C-H", "radicals_formed": "CN(C)CC(=O)c1[c]ccc(C(F)(F)F)c1 + [H]", "enthalpy_of_homolysis_ev": 4.865}
{"bond": "C-H", "radicals_formed": "CN(C)CC(=O)c1c[c]cc(C(F)(F)F)c1 + [H]", "enthalpy_of_homolysis_ev": 4.911}
{"bond": "C-H", "radicals_formed": "CN(C)CC(=O)c1cc[c]c(C(F)(F)F)c1 + [H]", "enthalpy_of_homolysis_ev": 4.946}
{"bond": "C-H", "radicals_formed": "CN(C)CC(=O)c1[c]c(C(F)(F)F)ccc1 + [H]", "enthalpy_of_homolysis_ev": 4.837}

**CN(C)CC(=O)c1cccc(C2CC2)c1**

{"bond": "C-N", "radicals_formed": "[CH3] + C[N]CC(=O)c1cccc(C2CC2)c1", "enthalpy_of_homolysis_ev": 3.410}
{"bond": "C-N", "radicals_formed": "C[N]C + [CH2]C(=O)c1cccc(C2CC2)c1", "enthalpy_of_homolysis_ev": 3.152}
{"bond": "C-C", "radicals_formed": "[CH2]N(C)C + O=[C]c1cccc(C2CC2)c1", "enthalpy_of_homolysis_ev": 3.233}
{"bond": "C-C", "radicals_formed": "CN(C)C[C]=O + [c]1cccc(C2CC2)c1", "enthalpy_of_homolysis_ev": 4.174}
{"bond": "C-C", "radicals_formed": "CN(C)CC(=O)c1c[c]ccc1 + [CH]1CC1", "enthalpy_of_homolysis_ev": 4.894}
{"bond": "C-H", "radicals_formed": "[CH2]N(C)CC(=O)c1cccc(C2CC2)c1 + [H]", "enthalpy_of_homolysis_ev": 4.048}
{"bond": "C-H", "radicals_formed": "CN(C)[CH]C(=O)c1cccc(C2CC2)c1 + [H]", "enthalpy_of_homolysis_ev": 3.399}
{"bond": "C-H", "radicals_formed": "CN(C)CC(=O)c1[c]ccc(C2CC2)c1 + [H]", "enthalpy_of_homolysis_ev": 4.866}
{"bond": "C-H", "radicals_formed": "CN(C)CC(=O)c1c[c]cc(C2CC2)c1 + [H]", "enthalpy_of_homolysis_ev": 4.882}
{"bond": "C-H", "radicals_formed": "CN(C)CC(=O)c1cc[c]c(C2CC2)c1 + [H]", "enthalpy_of_homolysis_ev": 4.887}
{"bond": "C-H", "radicals_formed": "CN(C)CC(=O)c1cccc([C]2CC2)c1 + [H]", "enthalpy_of_homolysis_ev": 4.249}
{"bond": "C-H", "radicals_formed": "CN(C)CC(=O)c1cccc(C2[CH]C2)c1 + [H]", "enthalpy_of_homolysis_ev": 4.733}
{"bond": "C-H", "radicals_formed": "CN(C)CC(=O)c1[c]c(C2CC2)ccc1 + [H]", "enthalpy_of_homolysis_ev": 4.780}

**CN(C)CC(=O)c1cccc(C=O)c1**

{"bond": "C-N", "radicals_formed": "[CH3] + C[N]CC(=O)c1cccc(C=O)c1", "enthalpy_of_homolysis_ev": 3.431}
{"bond": "C-N", "radicals_formed": "C[N]C + [CH2]C(=O)c1cccc(C=O)c1", "enthalpy_of_homolysis_ev": 3.157}
{"bond": "C-C", "radicals_formed": "[CH2]N(C)C + O=[C]c1cccc(C=O)c1", "enthalpy_of_homolysis_ev": 3.278}
{"bond": "C-C", "radicals_formed": "CN(C)C[C]=O + O=Cc1c[c]ccc1", "enthalpy_of_homolysis_ev": 4.172}
{"bond": "C-C", "radicals_formed": "CN(C)CC(=O)c1c[c]ccc1 + [CH]=O", "enthalpy_of_homolysis_ev": 4.291}
{"bond": "C-H", "radicals_formed": "[CH2]N(C)CC(=O)c1cccc(C=O)c1 + [H]", "enthalpy_of_homolysis_ev": 4.039}
{"bond": "C-H", "radicals_formed": "CN(C)[CH]C(=O)c1cccc(C=O)c1 + [H]", "enthalpy_of_homolysis_ev": 3.325}
{"bond": "C-H", "radicals_formed": "CN(C)CC(=O)c1[c]ccc(C=O)c1 + [H]", "enthalpy_of_homolysis_ev": 4.845}
{"bond": "C-H", "radicals_formed": "CN(C)CC(=O)c1c[c]cc(C=O)c1 + [H]", "enthalpy_of_homolysis_ev": 4.898}
{"bond": "C-H", "radicals_formed": "CN(C)CC(=O)c1cc[c]c(C=O)c1 + [H]", "enthalpy_of_homolysis_ev": 4.918}
{"bond": "C-H", "radicals_formed": "CN(C)CC(=O)c1cccc([C]=O)c1 + [H]", "enthalpy_of_homolysis_ev": 3.944}
{"bond": "C-H", "radicals_formed": "CN(C)CC(=O)c1[c]c(C=O)ccc1 + [H]", "enthalpy_of_homolysis_ev": 4.845}